**Bond lengths and angles, calculated (gas phase, atoms numbered as in the SMILES, hydrogens last)**

C[C@@H](C[N+](=O)[O-])CC(F)(F)F

bond: length (Å)
- C1-C2: 1.525
- C2-C3: 1.525
- C3-N4: 1.493
- N4=O5: 1.221
- N4-O6: 1.221
- C2-C7: 1.528
- C7-C8: 1.506
- C8-F9: 1.343
- C8-F10: 1.337
- C8-F11: 1.337

angle: value (degrees)
- C1-C2-C3: 110.9
- C1-C2-C7: 109.0
- C3-C2-C7: 111.1
- C2-C3-N4: 109.4
- C3-N4-O5: 117.9
- C3-N4-O6: 116.8
- O5-N4-O6: 125.3
- C2-C7-C8: 115.6
- C7-C8-F9: 112.4
- C7-C8-F10: 110.9
- C7-C8-F11: 112.0
- F9-C8-F10: 106.8
- F9-C8-F11: 107.0
- F10-C8-F11: 107.4

C[C@@H](C[N+](=O)[O-])CS(C)(=O)=O

bond: length (Å)
- C1-C2: 1.525
- C2-C3: 1.531
- C3-N4: 1.493
- N4=O5: 1.225
- N4-O6: 1.220
- C2-C7: 1.532
- C7-S8: 1.778
- S8-C9: 1.764
- S8=O10: 1.437
- S8=O11: 1.435

angle: value (degrees)
- C1-C2-C3: 111.5
- C1-C2-C7: 110.3
- C3-C2-C7: 113.2
- C2-C3-N4: 110.5
- C3-N4-O5: 117.2
- C3-N4-O6: 117.9
- O5-N4-O6: 124.8
- C2-C7-S8: 110.8
- C7-S8-C9: 103.4
- C7-S8-O10: 108.7
- C7-S8-O11: 107.8
- C9-S8-O10: 108.1
- C9-S8-O11: 108.4
- O10-S8-O11: 119.3